Tautomeric equilibria (computed, isolated molecules, 298.15 K, machine-learned potential, ±1.9 kJ/mol)

{"tautomer_a": "COC(=O)c1ncc[nH]1", "tautomer_b": "COC(=O)C1N=CC=N1", "delta_h_a_to_b_kj_per_mol": 95, "delta_g_a_to_b_kj_per_mol": 94}
{"tautomer_a": "COC(=O)c1ncc[nH]1", "tautomer_b": "COC(O)=C1N=CC=N1", "delta_h_a_to_b_kj_per_mol": 97, "delta_g_a_to_b_kj_per_mol": 99}
{"tautomer_a": "O=C1CCC1c1ccccc1", "tautomer_b": "OC1=C(c2ccccc2)CC1", "delta_h_a_to_b_kj_per_mol": 39, "delta_g_a_to_b_kj_per_mol": 38}
{"tautomer_a": "O=C1CCC1c1ccccc1", "tautomer_b": "OC1=CCC1c1ccccc1", "delta_h_a_to_b_kj_per_mol": 60, "delta_g_a_to_b_kj_per_mol": 60}